A distorted molecule: calculated positions (Å) and forces (eV/Å, ±0.009); atoms in the order of the SMILES, hydrogens last

**O=C(CBr)/N=C\C(F)(F)F**

Energy above the relaxed shape: 3.670 eV

13
positions, forces
O 1.525 1.506 0.435 -3.522 -3.001 2.138
C 0.517 0.799 0.848 3.086 7.183 -3.151
C -0.777 1.586 1.122 1.793 -3.586 5.189
Br -2.315 0.566 0.887 -1.478 -0.872 -0.499
N 0.572 -0.519 0.916 0.570 8.622 12.072
C 0.539 -1.237 0.081 -0.956 -16.136 -14.216
C 0.226 -1.217 -1.454 4.441 8.382 0.269
F -0.026 0.269 -1.802 -0.171 -3.223 0.732
F -0.713 -1.908 -1.767 -4.555 -2.840 -1.027
F 1.248 -1.482 -2.265 0.208 -0.377 0.861
H -0.745 1.706 2.293 -0.002 0.300 -2.191
H -0.869 2.477 0.663 0.250 2.730 -1.699
H 0.582 -2.514 0.063 0.336 2.818 1.523

Bond to hydrogen, length, relaxed length, force on H away from its neighbour:
C3–H11 1.178 1.087 -2.148
C3–H12 1.006 1.084 3.169
C6–H13 1.278 1.086 -2.826